Deprotonation enthalpies, computed (isolated molecules, 298.15 K, ±1.9 kJ/mol):

CC(=O)OCC(=O)NO:

| ion formed | atom | deprotonation enthalpy (kJ/mol) |
| --- | --- | --- |
| CC(=O)OCC(=O)[N-]O | N | 1413.1 |
| CC(=O)OCC(=O)N[O-] | O | 1458.1 |
| [CH2-]C(=O)OCC(=O)NO | C | 1475.9 |
| CC(=O)O[CH-]C(=O)NO | C | 1503.8 |

CCNc1nnsn1:

| ion formed | atom | deprotonation enthalpy (kJ/mol) |
| --- | --- | --- |
| CC[N-]c1nnsn1 | N | 1466.3 |

NCC(=S)OCCCO:

| ion formed | atom | deprotonation enthalpy (kJ/mol) |
| --- | --- | --- |
| NCC(=S)OCCC[O-] | O | 1519.3 |

C[Si](C)(C)C1CN1:

| ion formed | atom | deprotonation enthalpy (kJ/mol) |
| --- | --- | --- |
| C[Si](C)(C)C1C[N-]1 | N | 1602.8 |

OCSCB(O)O:

| ion formed | atom | deprotonation enthalpy (kJ/mol) |
| --- | --- | --- |
| [O-]B(O)CSCO | O | 1419.7 |

CC(=O)NC=CN:

| ion formed | atom | deprotonation enthalpy (kJ/mol) |
| --- | --- | --- |
| CC(=O)[N-]C=CN | N | 1475.3 |
| CC(=O)NC=C[NH-] | N | 1516.7 |
| [CH2-]C(=O)NC=CN | C | 1559.0 |

O=C1CC1c1cccs1:

| ion formed | atom | deprotonation enthalpy (kJ/mol) |
| --- | --- | --- |
| O=C1C[C-]1c1cccs1 | C | 1467.2 |
| O=C1[CH-]C1c1cccs1 | C | 1486.2 |